Reaction enthalpies from bond strengths (calculated, gas phase, 298.15 K, bond dissociation enthalpies in kJ/mol, ±2 kJ/mol)

NC(F)Sc1nnon1 + chloromethane, CCl -> CSC(N)F + Clc1nnon1; broken S-C in NC(F)Sc1nnon1 404, C-Cl in chloromethane, CCl 350; formed S-C in CSC(N)F 319, C-Cl in Clc1nnon1 422; ΔH 754 - 741 = 13 kJ/mol